## Geometry (computed, gas phase, Å, at the energy minimum)

32
C14H17Cl
H 0.9518 1.6988 -1.2092
C -1.8664 0.5021 -1.7597
C 3.2099 -2.2940 -0.5282
C 1.8935 -2.4956 -0.5142
H 1.4576 -0.6856 0.4902
C 0.5143 1.9181 -0.2434
H 0.8553 4.0947 2.3347
H -3.6495 0.6029 -2.8763
H 1.4828 -3.4037 -0.9429
H 1.8277 3.5723 0.1177
H -1.3164 1.1382 -2.4465
H 0.8088 -2.5684 1.9446
H 3.8858 -3.0182 -0.9591
Cl -0.9699 -3.4508 0.7018
C 0.1299 -2.1320 1.2181
C -0.0067 -0.9854 -1.0525
H -0.4927 -1.3902 1.7097
C 1.0124 2.9776 0.5055
C -3.1437 0.2170 -2.0034
H -3.7138 -0.4135 -1.3333
C -1.0791 1.4441 1.4833
H -1.9028 0.8522 1.8634
C 0.9035 -1.5241 0.0549
C -0.5826 2.5026 2.2384
H 0.6226 -0.4965 -1.7997
C -1.0964 -0.0135 -0.5758
C -0.5374 1.1351 0.2372
H -1.7974 -0.5652 0.0556
H 3.6443 -1.3953 -0.1088
C 0.4668 3.2721 1.7514
H -0.4963 -1.8202 -1.5569
H -1.0160 2.7243 3.2034
SMILES: C=C[C@H](CCl)C[C@H](C=C)c1ccccc1

26
C8H14BFO2
C 1.2252 -0.2187 -1.3396
H 3.1471 1.2944 -1.1898
O 2.3311 1.4347 1.8555
H -2.2828 0.8870 1.1768
H 0.1076 0.1595 1.8983
H 1.6654 -1.2074 -1.2367
C 1.0246 0.2694 -2.5660
B 2.2533 1.1756 0.5215
H -1.0349 -1.3877 -0.4764
H 1.2892 -0.2958 -3.4481
H -1.8660 -1.3868 2.4536
C 0.2252 -0.3852 0.9588
C -2.0946 0.2757 0.2981
C -1.7445 -1.8495 1.4725
O 3.3000 1.5391 -0.2734
H 3.1556 1.8704 2.0829
H -2.7082 -2.2203 1.1255
C -2.6925 0.5846 -0.8518
H 0.8479 -1.2545 1.1793
H -2.5143 0.0020 -1.7463
H 0.2756 1.3532 -0.3027
H -3.3662 1.4258 -0.9292
C -1.1458 -0.8705 0.4806
C 0.9361 0.5091 -0.0615
F -0.9065 -2.9468 1.6308
H 0.5723 1.2425 -2.7129
SMILES: C=C[C@H](CF)C[C@H](C=C)B(O)O

26
C8H14BFO2
C 0.4968 2.2774 -1.7763
H 0.0242 -0.7599 4.6005
F -2.6477 1.1306 1.7657
C -0.5866 0.0477 1.2607
H -0.4045 2.2610 -2.3768
C 0.2574 -0.1570 -1.1807
H 0.5385 0.7559 3.6768
H 1.1380 -1.0185 0.5885
H -2.0379 0.8717 -0.1202
B 1.0056 -1.1035 -2.2149
H 1.8140 1.2560 -0.5203
C 0.0303 -0.1994 3.6772
O 0.9162 -2.4517 -2.0585
H 1.3732 -2.9217 -2.7598
H -0.7444 -0.0255 -1.6097
H -1.0810 -1.6174 2.6146
H -0.0723 1.0066 1.3674
O 1.7040 -0.6133 -3.2775
H -2.5824 -0.5918 0.7345
C 0.1374 -0.8025 0.2072
H 1.0362 3.2114 -1.7159
H 1.7164 0.3475 -3.2798
C 0.9110 1.1902 -1.1221
C -2.0100 0.3340 0.8262
C -0.5707 -0.6587 2.5822
H -0.3615 -1.7691 0.1110
SMILES: C=C[C@H](CF)C[C@@H](C=C)B(O)O

29
C11H17F
C -0.1320 -0.3424 1.0096
H 3.8706 1.6131 -0.4471
F -3.6350 -1.4705 1.4672
C -2.2467 0.7142 0.1810
H 2.3318 2.3112 -0.9705
H 0.5488 -1.6380 -3.1742
H -0.0069 0.0918 -2.8251
C -2.3274 -1.1590 1.8039
C 2.6856 0.2504 1.4207
H 0.2463 0.9891 -0.6234
C 2.8617 1.3762 -0.7778
H -3.2675 1.8518 -1.2695
C 0.7356 0.1274 -0.1582
H 0.2742 -1.2746 1.4121
C 0.4406 -0.8270 -2.4680
H -1.8450 -2.0799 2.1328
C -2.8092 0.9085 -1.0096
H 2.1689 -0.3289 2.1718
H -2.2440 1.5209 0.9097
H 3.6906 0.5741 1.6553
H -0.0816 0.3999 1.8111
H 2.9193 0.8405 -1.7259
C 0.8400 -0.9509 -1.2035
H -2.3610 -0.4539 2.6369
C -1.5970 -0.5636 0.6163
H 1.2857 -1.8834 -0.8684
H -2.8281 0.1211 -1.7516
C 2.1281 0.5648 0.2491
H -1.6463 -1.2827 -0.2048
SMILES: C=C[C@H](CF)C[C@H](C=C)C(=C)C

25
C9H13FO2
H -1.4368 -0.2711 1.0790
O 2.0902 -1.5141 1.7057
C 1.1508 -0.0982 0.0546
H 2.1218 -1.6692 2.6581
F -2.5685 1.5013 -1.4564
H -2.4384 1.8872 0.5097
C -1.5629 -1.1408 -0.8558
H -0.0337 1.1062 -1.2495
H 3.6109 2.1491 -1.0179
C 2.4690 0.5320 -0.3295
H -1.6228 -0.9380 -1.9199
H -1.5763 -2.6293 0.6372
H -0.0206 1.6591 0.4224
C -2.5482 1.0247 -0.1479
C 1.2400 -0.4837 1.5169
O 0.6589 0.0487 2.4257
H -3.5060 0.5400 0.0356
H 1.0627 -1.0372 -0.4991
H -1.7544 -3.2254 -1.1029
C -1.3974 0.0540 0.0359
H 1.7978 2.4600 -0.8870
C -0.0655 0.7720 -0.2117
H 3.3352 -0.1090 -0.2190
C -1.6337 -2.3977 -0.4191
C 2.6281 1.7796 -0.7653
SMILES: C=C[C@H](CF)C[C@@H](C=C)C(=O)O

27
C10H15FO
H -2.7462 1.9567 1.1787
H 1.0345 -1.6113 -0.4417
C 1.9542 2.1883 0.0991
H 0.7043 0.5479 1.6957
H 2.9742 -0.0902 2.4104
C -2.0458 1.5516 0.4626
C -1.4933 -1.3768 -1.3179
H -1.6382 2.2287 -0.2772
H 2.9719 -1.4338 1.2430
C -1.6891 0.2684 0.4930
H 2.4965 2.7994 -0.6079
F 1.7092 -1.6006 2.7947
C -2.2996 -0.8036 -2.4532
H -2.9488 -1.5662 -2.8717
C -0.7220 -0.3719 -0.4649
H -0.3403 0.4076 -1.1308
C 2.3445 -0.7907 1.8633
H -1.6164 -0.4446 -3.2245
H -2.8828 0.0505 -2.1120
O -1.4593 -2.5643 -1.0855
C 2.0338 0.8587 0.0733
H 0.0227 -1.7809 0.9738
H 1.3404 2.6961 0.8319
H 2.6529 0.3776 -0.6794
C 0.4279 -1.0505 0.2746
C 1.3172 -0.0559 1.0219
H -2.1023 -0.3902 1.2507
SMILES: C=C[C@H](CF)C[C@H](C=C)C(C)=O